# Bond dissociation enthalpy by substituent, calculated (gas phase, 298.15 K, ±0.6 kcal/mol)

| substituent | molecule | product | bond dissociation enthalpy (kcal/mol) |
| --- | --- | --- | --- |
| acetoxy | CC(=O)OCC(=O)N(C)C[N+](=O)[O-] | C[N]C(=O)COC(C)=O + [CH2][N+](=O)[O-] | 90.5 |
| bromo | CN(C[N+](=O)[O-])C(=O)CBr | C[N]C(=O)CBr + [CH2][N+](=O)[O-] | 90.8 |
| benzyl | CN(C[N+](=O)[O-])C(=O)CCc1ccccc1 | C[N]C(=O)CCc1ccccc1 + [CH2][N+](=O)[O-] | 90.9 |
| amino | CN(C[N+](=O)[O-])C(=O)CN | C[N]C(=O)CN + [CH2][N+](=O)[O-] | 91.3 |
| ethynyl | C#CCC(=O)N(C)C[N+](=O)[O-] | C#CCC(=O)[N]C + [CH2][N+](=O)[O-] | 91.4 |
| tert-butyl | CN(C[N+](=O)[O-])C(=O)CC(C)(C)C | C[N]C(=O)CC(C)(C)C + [CH2][N+](=O)[O-] | 91.4 |
| formyl | CN(C[N+](=O)[O-])C(=O)CC=O | C[N]C(=O)CC=O + [CH2][N+](=O)[O-] | 91.7 |
| carbamoyl | CN(C[N+](=O)[O-])C(=O)CC(N)=O | C[N]C(=O)CC(N)=O + [CH2][N+](=O)[O-] | 91.9 |
| acetamido | CC(=O)NCC(=O)N(C)C[N+](=O)[O-] | C[N]C(=O)CNC(C)=O + [CH2][N+](=O)[O-] | 92.1 |
| aminomethyl | CN(C[N+](=O)[O-])C(=O)CCN | C[N]C(=O)CCN + [CH2][N+](=O)[O-] | 92.3 |
| methoxycarbonyl | COC(=O)CC(=O)N(C)C[N+](=O)[O-] | C[N]C(=O)CC(=O)OC + [CH2][N+](=O)[O-] | 92.4 |
| dimethylamino | CN(C)CC(=O)N(C)C[N+](=O)[O-] | C[N]C(=O)CN(C)C + [CH2][N+](=O)[O-] | 93.5 |

| substituent | molecule | product | bond dissociation enthalpy (kcal/mol) |
| --- | --- | --- | --- |
| silyl | [SiH3]c1cccnc1CCl | [SiH3]c1cc[c]nc1CCl + [H] | 107.6 |
| isopropyl | CC(C)c1cccnc1CCl | CC(C)c1cc[c]nc1CCl + [H] | 107.7 |
| 4-pyridyl | ClCc1ncccc1-c1ccncc1 | ClCc1n[c]ccc1-c1ccncc1 + [H] | 107.7 |
| H | ClCc1ccccn1 (2-chloromethylpyridine) | ClCc1ccc[c]n1 + [H] | 107.8 |
| 2-furyl | ClCc1ncccc1-c1ccco1 | ClCc1n[c]ccc1-c1ccco1 + [H] | 107.9 |
| cyclobutyl | ClCc1ncccc1C1CCC1 | ClCc1n[c]ccc1C1CCC1 + [H] | 107.9 |
| mercapto | Sc1cccnc1CCl | Sc1cc[c]nc1CCl + [H] | 108.2 |

| substituent | molecule | product | bond dissociation enthalpy (kcal/mol) |
| --- | --- | --- | --- |
| methylthio | CSN1CCC(c2ccccc2)CC1 | CSN1[CH]CC(c2ccccc2)CC1 + [H] | 90.0 |
| phenyl | c1ccc(C2CCN(c3ccccc3)CC2)cc1 | [CH]1CC(c2ccccc2)CCN1c1ccccc1 + [H] | 90.5 |
| H | c1ccc(C2CCNCC2)cc1 | [CH]1CC(c2ccccc2)CCN1 + [H] | 91.9 |
| ethyl | CCN1CCC(c2ccccc2)CC1 | CCN1[CH]CC(c2ccccc2)CC1 + [H] | 92.1 |
| amino | NN1CCC(c2ccccc2)CC1 | NN1[CH]CC(c2ccccc2)CC1 + [H] | 92.8 |
| carbamoyl | NC(=O)N1CCC(c2ccccc2)CC1 | NC(=O)N1[CH]CC(c2ccccc2)CC1 + [H] | 93.0 |
| mercapto | SN1CCC(c2ccccc2)CC1 | SN1[CH]CC(c2ccccc2)CC1 + [H] | 93.8 |
| methylsulfonyl | CS(=O)(=O)N1CCC(c2ccccc2)CC1 | CS(=O)(=O)N1[CH]CC(c2ccccc2)CC1 + [H] | 94.6 |
| acetoxy | CC(=O)ON1CCC(c2ccccc2)CC1 | CC(=O)ON1[CH]CC(c2ccccc2)CC1 + [H] | 95.3 |
| fluoro | FN1CCC(c2ccccc2)CC1 | FN1[CH]CC(c2ccccc2)CC1 + [H] | 96.2 |
| formyl | O=CN1CCC(c2ccccc2)CC1 | O=CN1[CH]CC(c2ccccc2)CC1 + [H] | 96.7 |
| cyano | N#CN1CCC(c2ccccc2)CC1 | N#CN1[CH]CC(c2ccccc2)CC1 + [H] | 98.9 |